# Vibrations (computed, isolated molecules, harmonic)

## CS[C@H]1C[N@@]1C(C)C, C6H13NS

Vibrational wavenumbers, cm⁻¹: 62, 112, 126, 150, 177, 211, 244, 264, 338, 346, 392, 492, 561, 681, 731, 740, 882, 911, 933, 959, 970, 976, 1005, 1042, 1078, 1121, 1139, 1168, 1195, 1206, 1311, 1320, 1360, 1363, 1382, 1407, 1418, 1474, 1488, 1491, 1495, 1503, 1507, 1516, 2984, 3037, 3043, 3049, 3095, 3115, 3117, 3122, 3131, 3138, 3144, 3150, 3201
Zero-point energy: 4.995 eV
Entropy at 298.15 K (vibrations below 60 cm^-1 counted as 60): 408.4 J/(mol K)
Rotational constants (GHz): 2.754, 1.158, 0.940

## CS[C@H]1C[N@]1C1CC1, C6H11NS

Vibrational wavenumbers, cm⁻¹: 51, 89, 109, 161, 190, 250, 340, 373, 413, 488, 718, 748, 750, 803, 828, 885, 908, 956, 978, 987, 1015, 1046, 1053, 1073, 1084, 1124, 1130, 1132, 1201, 1228, 1234, 1266, 1344, 1364, 1408, 1460, 1474, 1492, 1500, 1512, 3044, 3087, 3116, 3121, 3135, 3148, 3152, 3157, 3221, 3242, 3254
Zero-point energy: 4.392 eV
Entropy at 298.15 K (vibrations below 60 cm^-1 counted as 60): 393.2 J/(mol K)
Rotational constants (GHz): 3.300, 1.057, 0.856

## CS[C@H]1C[N@@]1CO, C4H9NOS

Vibrational wavenumbers, cm⁻¹: 81, 135, 148, 185, 214, 288, 377, 438, 570, 613, 679, 738, 771, 882, 960, 979, 1004, 1052, 1067, 1081, 1114, 1132, 1161, 1282, 1309, 1330, 1361, 1394, 1444, 1476, 1490, 1507, 1514, 3038, 3051, 3124, 3128, 3141, 3144, 3152, 3223, 3743
Zero-point energy: 3.628 eV
Entropy at 298.15 K (vibrations below 60 cm^-1 counted as 60): 369.1 J/(mol K)
Rotational constants (GHz): 3.241, 1.716, 1.470

## CS[C@H]1C[N@@]1N(C)C, C5H12N2S

Vibrational wavenumbers, cm⁻¹: 92, 106, 147, 214, 233, 251, 265, 276, 372, 394, 398, 514, 584, 662, 737, 748, 849, 942, 968, 976, 1002, 1030, 1048, 1099, 1116, 1122, 1158, 1206, 1251, 1264, 1280, 1326, 1352, 1432, 1458, 1471, 1485, 1489, 1496, 1503, 1506, 1520, 2988, 2992, 3047, 3092, 3099, 3132, 3135, 3139, 3145, 3155, 3172, 3231
Zero-point energy: 4.691 eV
Entropy at 298.15 K (vibrations below 60 cm^-1 counted as 60): 393.8 J/(mol K)
Rotational constants (GHz): 2.607, 1.250, 1.161

## CS[C@H]1C[N@]1O, C3H7NOS

Vibrational wavenumbers, cm⁻¹: 74, 117, 150, 162, 291, 329, 387, 488, 720, 750, 800, 845, 967, 969, 979, 1034, 1090, 1123, 1152, 1220, 1320, 1356, 1382, 1476, 1481, 1492, 3049, 3141, 3146, 3152, 3166, 3250, 3839
Zero-point energy: 2.783 eV
Entropy at 298.15 K (vibrations below 60 cm^-1 counted as 60): 358.5 J/(mol K)
Rotational constants (GHz): 5.734, 1.904, 1.536

## CS[C@H]1C[N@@]1O, C3H7NOS

Vibrational wavenumbers, cm⁻¹: 85, 155, 168, 186, 252, 335, 462, 557, 688, 739, 745, 854, 966, 976, 982, 1035, 1095, 1125, 1162, 1242, 1305, 1354, 1392, 1474, 1484, 1493, 3049, 3138, 3140, 3153, 3154, 3240, 3831
Zero-point energy: 2.790 eV
Entropy at 298.15 K (vibrations below 60 cm^-1 counted as 60): 351.8 J/(mol K)
Rotational constants (GHz): 4.962, 2.257, 1.865